One bond to hydrogen stretched or pressed: calculated positions (Å) and forces (eV/Å, ±0.009); atoms in the order of the SMILES, hydrogens last

molecule                        bond    relaxed length (Å)  length (Å)  force on H, away from its neighbour (eV/Å)  energy above the relaxed shape (eV)
COC(=O)[C@@H](O)/C=C\Cc1ccccc1  C1–H18  1.08                1.20        -2.73                                       0.16

**COC(=O)[C@@H](O)/C=C\Cc1ccccc1**

29
positions, forces
C -0.39 2.59 -2.23 -2.32 -0.82 0.09
O 0.38 1.48 -1.74 -0.13 0.03 -0.01
C 1.69 1.70 -1.68 0.03 0.02 -0.02
O 2.23 2.72 -2.05 -0.01 0.00 0.00
C 2.45 0.54 -1.07 0.03 0.00 0.02
O 3.82 0.69 -1.35 -0.03 0.00 0.00
C 2.21 0.51 0.42 0.01 0.02 -0.01
C 1.51 -0.39 1.11 0.00 -0.01 0.02
C 0.75 -1.57 0.57 0.00 -0.01 0.02
C -0.71 -1.49 0.93 0.01 0.02 -0.02
C -1.58 -0.70 0.17 0.01 0.01 -0.01
C -2.92 -0.59 0.51 -0.02 0.01 -0.03
C -3.41 -1.27 1.62 0.00 -0.01 0.02
C -2.56 -2.05 2.39 -0.01 -0.01 0.01
C -1.21 -2.16 2.04 0.00 -0.01 0.01
H -0.26 3.45 -1.59 -0.08 -0.04 0.01
H -0.09 2.84 -3.24 -0.08 -0.04 -0.02
H -1.53 2.22 -2.21 2.59 0.86 -0.05
H 2.09 -0.38 -1.54 0.00 -0.01 -0.01
H 3.93 1.59 -1.67 0.00 0.00 0.00
H 2.71 1.32 0.95 0.00 0.00 0.00
H 1.45 -0.26 2.18 0.00 0.00 -0.02
H 0.86 -1.65 -0.51 0.00 0.00 -0.01
H 1.17 -2.48 1.00 0.00 0.00 0.00
H -1.19 -0.17 -0.69 0.00 0.00 0.00
H -3.58 0.02 -0.09 0.01 0.00 0.01
H -4.46 -1.18 1.89 0.00 0.00 0.00
H -2.93 -2.58 3.25 0.00 0.01 -0.01
H -0.55 -2.78 2.63 0.00 0.00 0.00